Reaction energies (calculated, isolated molecules, 298.15 K, ±0.05 eV)

{"reaction": "c1ccc2c(CSC3CCC4CCCCCNC43)cccc2c1 + chlorine (ClCl) = Clc1ccc(CSC2CCC3CCCCCNC32)c2ccccc12 + hydrogen chloride (Cl)", "heat_of_reaction_ev": -1.292}
{"reaction": "c1ccc2c(CSC3CCC4CCCCCNC43)cccc2c1 + nitric acid (O[N+](=O)[O-]) = O=[N+]([O-])c1cc(CSC2CCC3CCCCCNC32)c2ccccc2c1 + water (O)", "heat_of_reaction_ev": -1.279}